Acidities, computed (isolated molecules, 298.15 K, from a machine-learned potential, ±0.02 eV)

**CC(C)(C)c1c[nH]c(=O)nc1N**

{"ion_formed": "CC(C)(C)c1c[nH]c(=O)nc1[NH-]", "atom": "N", "deprotonation_enthalpy_ev": 14.894}
{"ion_formed": "CC(C)(C)c1c[n-]c(=O)nc1N", "atom": "N", "deprotonation_enthalpy_ev": 14.996}

**COC(C)=NCC=O**

{"ion_formed": "COC(C)=N[CH-]C=O", "atom": "C", "deprotonation_enthalpy_ev": 15.381}